Bond strengths of OCC(Cc1ccco1)c1ccco1 (calculated, isolated molecules, 298.15 K, ±0.6 kcal/mol)

bond: radicals formed | bond dissociation enthalpy (kcal/mol)
- C-O: [OH] + [CH2]C(Cc1ccco1)c1ccco1 | 95.9
- C-C: [CH2]O + [CH](Cc1ccco1)c1ccco1 | 73.5
- C-C: OC[CH]c1ccco1 + [CH2]c1ccco1 | 61.0
- C-C: [CH2]C(CO)c1ccco1 + [c]1ccco1 | 113.8
- C-C: OC[CH]Cc1ccco1 + [c]1ccco1 | 112.5
- O-H: [O]CC(Cc1ccco1)c1ccco1 + [H] | 106.5
- C-H: O[CH]C(Cc1ccco1)c1ccco1 + [H] | 95.5
- C-H: OC[C](Cc1ccco1)c1ccco1 + [H] | 85.9
- C-H: OCC([CH]c1ccco1)c1ccco1 + [H] | 86.2
- C-H: OCC(Cc1[c]cco1)c1ccco1 + [H] | 120.2
- C-H: OCC(Cc1c[c]co1)c1ccco1 + [H] | 119.8
- C-H: OCC(Cc1cc[c]o1)c1ccco1 + [H] | 119.7
- C-H: OCC(Cc1ccco1)c1[c]cco1 + [H] | 120.3
- C-H: OCC(Cc1ccco1)c1c[c]co1 + [H] | 119.9
- C-H: OCC(Cc1ccco1)c1cc[c]o1 + [H] | 119.8